A distorted molecule: calculated positions (Å) and forces (kJ/mol/Å, ±0.9); atoms in the order of the SMILES, hydrogens last

**CCSSCc1ccc(Cl)cc1**

Energy above the relaxed shape: 30.8 kJ/mol

23
positions, forces
C -2.921 -0.697 0.062 74.3 -281.6 -24.3
C -1.917 -0.090 1.001 27.3 130.5 -163.6
S -1.094 -1.192 2.081 43.7 -88.1 110.4
S -0.128 -2.547 0.921 44.9 32.9 -17.4
C 1.547 -1.735 0.685 -90.7 -62.5 -41.6
C 1.428 -0.425 -0.003 26.2 17.0 109.8
C 1.136 -0.307 -1.342 -17.2 -125.2 -115.7
C 0.992 0.923 -1.945 -30.1 -46.5 -134.8
C 1.120 2.073 -1.206 -26.6 96.6 2.2
Cl 0.876 3.631 -1.931 3.5 -8.7 -18.1
C 1.372 2.025 0.134 60.7 -158.4 173.3
C 1.551 0.731 0.743 -17.2 191.7 -20.4
H -3.368 -0.001 -0.590 -46.2 96.0 -60.4
H -3.697 -1.229 0.629 9.5 19.7 -17.4
H -2.418 -1.498 -0.599 -64.3 117.6 94.4
H -1.156 0.475 0.417 -47.8 -20.4 40.5
H -2.421 0.614 1.652 4.0 17.7 29.9
H 1.984 -1.672 1.664 24.9 15.8 29.3
H 2.089 -2.460 0.083 8.8 -10.7 -1.9
H 1.005 -1.240 -1.933 9.0 84.0 34.4
H 0.755 0.980 -3.011 11.7 3.6 42.2
H 1.471 2.915 0.750 -8.3 -13.2 -27.3
H 1.747 0.694 1.812 -0.3 -7.5 -23.9